**Electron affinities of radicals, calculated (gas phase, 298.15 K, ±2 kJ/mol)**

radical	anion	electron affinity (kJ/mol)
ClC1CC[N]CC1	ClC1CC[N-]CC1	112.9
C1C[N]CC2CCC2C1	C1C[N-]CC2CCC2C1	81.0
[O]C(=O)OCC1CO1	O=C([O-])OCC1CO1	376.3
[NH]C(=O)c1csc(N)n1	[NH-]C(=O)c1csc(N)n1	282.5
[NH]c1nc(C(N)=O)cs1	[NH-]c1nc(C(N)=O)cs1	238.7
O=C[CH]C(=O)C(F)(F)F	O=C[CH-]C(=O)C(F)(F)F	345.3